**Calculated bonds broken and formed (gas phase, 298.15 K, bond dissociation enthalpies in kcal/mol, machine-learned potential, ±0.6 kcal/mol)**

OB(O)N=CC=Cc1ccc(C(F)(F)F)cc1 + hydrogen bromide (Br) -> FC(F)(F)c1ccc(Br)cc1 + C=CC=NB(O)O
Broken: C-C in OB(O)N=CC=Cc1ccc(C(F)(F)F)cc1 118.6, Br-H in hydrogen bromide (Br) 87.2
Formed: C-Br in FC(F)(F)c1ccc(Br)cc1 81.8, C-H in C=CC=NB(O)O 111.9
ΔH = 205.8 - 193.7 = 12.1 kcal/mol

N#Cc1ccc(C=CCCl)cc1 + chloromethane (CCl) -> methane (C) + N#Cc1ccc(C=CCCl)cc1Cl
Broken: H-C in N#Cc1ccc(C=CCCl)cc1 114.5, C-Cl in chloromethane (CCl) 83.6
Formed: H-C in methane (C) 104.7, C-Cl in N#Cc1ccc(C=CCCl)cc1Cl 96.5
ΔH = 198.1 - 201.2 = -3.1 kcal/mol

CCC(CCSC)CS(C)(=O)=O + hydrogen ([H][H]) -> dimethyl sulfone (CS(C)(=O)=O) + CCCCCSC
Broken: C-C in CCC(CCSC)CS(C)(=O)=O 92.7, H-H in hydrogen ([H][H]) 104.1
Formed: C-H in dimethyl sulfone (CS(C)(=O)=O) 104.6, C-H in CCCCCSC 98.9
ΔH = 196.8 - 203.5 = -6.7 kcal/mol